# Effects of one substituent, computed (isolated molecules, 298.15 K, machine-learned potential, ±0.6 kcal/mol)

## Bond dissociation enthalpy

substituent,molecule,product,bond dissociation enthalpy (kcal/mol)
nitro,O=[N+]([O-])c1cnc(C(F)(F)F)cn1,O=[N+]([O-])c1cnc(C(F)(F)F)[c]n1 + [H],110.4
methylthio,CSc1cnc(C(F)(F)F)cn1,CSc1cnc(C(F)(F)F)[c]n1 + [H],109.0
acetoxy,CC(=O)Oc1cnc(C(F)(F)F)cn1,CC(=O)Oc1cnc(C(F)(F)F)[c]n1 + [H],109.6
amino,Nc1cnc(C(F)(F)F)cn1,Nc1cnc(C(F)(F)F)[c]n1 + [H],108.8
aminomethyl,NCc1cnc(C(F)(F)F)cn1,NCc1cnc(C(F)(F)F)[c]n1 + [H],108.3

substituent,molecule,product,bond dissociation enthalpy (kcal/mol)
hydroxy,O=C(O)CC(=O)CO,O=C(O)[CH]C(=O)CO + [H],92.1
hydroxymethyl,O=C(O)CC(=O)CCO,O=C(O)[CH]C(=O)CCO + [H],92.0
acetamido,CC(=O)NCC(=O)CC(=O)O,CC(=O)NCC(=O)[CH]C(=O)O + [H],92.7
methylsulfonyl,CS(=O)(=O)CC(=O)CC(=O)O,CS(=O)(=O)CC(=O)[CH]C(=O)O + [H],93.6
phenyl,O=C(O)CC(=O)Cc1ccccc1,O=C(O)[CH]C(=O)Cc1ccccc1 + [H],91.7

## Hydrogenation of the C=N bond with [H][H]

substituent,molecule,product,reaction enthalpy (kcal/mol)
ethynyl,C#CCOC(=N)CC=C,C#CCOC(N)CC=C,-12.6
phenyl,C=CCC(=N)OCc1ccccc1,C=CCC(N)OCc1ccccc1,-13.4
dimethylphosphino,C=CCC(=N)OCP(C)C,C=CCC(N)OCP(C)C,-13.6
H,C=CCC(=N)OC,C=CCC(N)OC,-12.8
trimethylsilyl,C=CCC(=N)OC[Si](C)(C)C,C=CCC(N)OC[Si](C)(C)C,-13.5